Calculated dissociation curves (isolated molecules, molecules kept rigid in the shapes that they have in contact, zero with the same shapes far apart, from a machine-learned potential, ±0.1 kcal/mol)

C[C@@H](Cl)[C@@H]1CO1 and methanol, CO, O···H:

distance (Å),interaction energy (kcal/mol)
1.53,-1.2
1.73,-5.4
1.93,-6.3
2.13,-5.9
2.33,-5.0
2.63,-3.6
2.93,-2.6
3.43,-1.5
3.93,-0.9
4.93,-0.4
5.93,-0.2
7.93,-0.1

CS/C=C/CN and ethane, CC, C···C:

distance (Å),interaction energy (kcal/mol)
3.23,-1.7
3.43,-2.6
3.63,-2.9
3.83,-2.7
4.03,-2.4
4.33,-1.9
4.63,-1.4
5.13,-0.9
5.63,-0.5
6.63,-0.2
7.63,-0.1
9.63,0.0

CC(=S)C(=O)O and aniline, Nc1ccccc1, H···N:

distance (Å),interaction energy (kcal/mol)
1.38,-4.2
1.58,-11.0
1.78,-12.4
1.98,-11.6
2.18,-10.1
2.48,-7.6
2.78,-5.6
3.28,-3.3
3.78,-2.0
4.78,-0.8
5.78,-0.4
7.78,-0.1

O=C(S)CCF and dimethyl sulfide, CSC, S···S:

distance (Å),interaction energy (kcal/mol)
3.69,-3.4
3.89,-4.5
4.09,-4.8
4.29,-4.6
4.49,-4.2
4.79,-3.4
5.09,-2.7
5.59,-1.8
6.09,-1.2
7.09,-0.5
8.09,-0.3
10.09,-0.1

F[C@@H]1CN1 and fluoromethane, CF, N···C:

distance (Å),interaction energy (kcal/mol)
3.11,-1.3
3.31,-3.1
3.51,-3.5
3.71,-3.3
3.91,-2.9
4.21,-2.2
4.51,-1.7
5.01,-1.1
5.51,-0.7
6.51,-0.3
7.51,-0.2
9.51,-0.1

C[C@@H](N)Cl and hydrogen cyanide, C#N, N···H:

distance (Å),interaction energy (kcal/mol)
1.75,-2.2
1.95,-4.6
2.15,-5.1
2.35,-4.8
2.55,-4.2
2.85,-3.2
3.15,-2.4
3.65,-1.4
4.15,-0.8
5.15,-0.3
6.15,-0.1
8.15,0.0